Conformers of N[C@@H]1C[C@H]1CF, computed (isolated molecules, atoms numbered as in the SMILES, hydrogens last, ±0.4 kJ/mol):

conformer: shape | ΔE (kJ/mol)
1: H7-N1-C2-C3 -85°; C3-C4-C5-F6 -78° | 0.0
2: H7-N1-C2-C3 143°; C3-C4-C5-F6 151° | 5.8
3: H7-N1-C2-C3 44°; C3-C4-C5-F6 -80° | 7.5
4: H7-N1-C2-C3 42°; C3-C4-C5-F6 36° | 10.0
5: H7-N1-C2-C3 146°; C3-C4-C5-F6 38° | 11.3